Calculated enthalpies of isomers (gas phase, 298.15 K, ±0.009 eV):

C7H13OP:

isomer	ΔH relative to the lowest isomer listed (eV)
CP(C)/C=C/[C@H]1C[C@H]1O	0.000
CP(C)/C=C/[C@H]1C[C@@H]1O	0.020
CP(C)/C=C\[C@H]1C[C@H]1O	0.031
CP(C)/C=C\[C@H]1C[C@@H]1O	0.044

C8H13NO2:

isomer	ΔH relative to the lowest isomer listed (eV)
CC(=O)N[C@H]1CC[C@@H]1[C@H]1CO1	0.000
CC(=O)N[C@H]1CC[C@H]1[C@H]1CO1	0.035
CC(=O)N[C@H]1CC[C@@H]1[C@@H]1CO1	0.039
CC(=O)N[C@H]1CC[C@H]1[C@@H]1CO1	0.066